Computed heats of reaction (gas phase, 298.15 K, ±0.02 eV):

reaction	type	heat of reaction (eV)
CC(=N)O + CC(C)C = CC(C)CC(=N)O + C	reverse of the exchange of groups with methane	-0.063
CCC(Cl)C(=N)O + Cl = CCCC(=N)O + ClCl	reverse of the chlorination of a saturated carbon	1.274
CO + N=C(O)CC(=O)O = COC(=O)CC(=N)O + O	reverse of the hydrolysis of the C(=O)-O bond	-0.223
COC(Cl)C(=N)O + Cl = COCC(=N)O + ClCl	reverse of the chlorination of a saturated carbon	1.302
CC(=N)O + CP(C)C = CP(C)CC(=N)O + C	reverse of the exchange of groups with methane	-0.084
CS(=O)C(Cl)C(=N)O + Cl = CS(=O)CC(=N)O + ClCl	reverse of the chlorination of a saturated carbon	0.956
C[Si](C)(CCl)CC(=N)O + Cl = C[Si](C)(C)CC(=N)O + ClCl	reverse of the chlorination of a saturated carbon	1.142
CCC#N + N=CO = N#CCC(=N)O + C	reverse of the exchange of groups with methane	-0.234
N=C(O)C(Cl)C(=O)O + Cl = N=C(O)CC(=O)O + ClCl	reverse of the chlorination of a saturated carbon	0.943
CCC(=N)O + FCF = N=C(O)CC(F)F + C	reverse of the exchange of groups with methane	-0.333
N=C(O)C(Cl)C(N)=O + Cl = N=C(O)CC(N)=O + ClCl	reverse of the chlorination of a saturated carbon	1.037
CCCCC(=N)O = N=C(O)CC1CC1 + [H][H]	reverse of the opening of the three-membered ring with hydrogen	1.525